Reaction enthalpies from bond strengths, calculated (gas phase, 298.15 K, bond dissociation enthalpies in kJ/mol, machine-learned potential, ±2 kJ/mol):

O=CC=CCC=O + ClCl → O=CCC=CCl + O=CCl; broken C-C in O=CC=CCC=O 408.0, Cl-Cl in ClCl 242.0; formed C-Cl in O=CCC=CCl 401.7, C-Cl in O=CCl 347.1; ΔH 650.0 - 748.8 = -98.8 kJ/mol

CC(=O)CC(=O)OC(=O)C[N+](=O)[O-] + S → CC(=O)CS + O=COC(=O)C[N+](=O)[O-]; broken C-C in CC(=O)CC(=O)OC(=O)C[N+](=O)[O-] 360.2, S-H in S 380.5; formed C-S in CC(=O)CS 285.9, C-H in O=COC(=O)C[N+](=O)[O-] 413.0; ΔH 740.7 - 698.9 = 41.8 kJ/mol